Calculated geometry (isolated molecules, Å, at the energy minimum)

48
C14H25N3O5S
N -0.461 -1.030 -2.051
O 2.128 -2.311 -0.280
H -3.511 -2.291 -1.287
C 2.336 -1.769 -2.800
H -1.644 1.990 2.210
C -0.838 1.227 3.925
C -0.882 -2.390 -1.716
C 0.687 0.041 1.412
H 2.232 -0.973 -3.532
O 0.146 0.778 4.485
H -2.437 0.493 5.112
H -2.847 -0.715 -0.844
C -0.205 -0.472 0.279
H 1.645 -2.584 -2.986
O 3.130 -0.146 -0.936
C 0.390 1.488 1.807
C -2.149 1.431 4.643
H -1.525 -2.736 -2.524
O 2.471 1.491 -3.044
N -1.602 -2.426 -0.469
C 0.415 -0.365 -1.135
H -2.950 1.768 3.987
C -0.747 -1.881 0.578
C 0.539 1.123 -1.569
H -0.282 -0.841 -3.026
H 0.082 -2.567 0.740
S 2.119 -1.166 -1.146
H -0.807 2.418 0.270
H -1.083 0.180 0.208
H 0.550 -0.575 2.302
H -0.503 1.404 -1.735
C 0.232 2.436 0.617
H 1.290 3.056 -1.131
N -0.821 1.580 2.611
H 1.743 -0.044 1.161
H 0.416 3.453 0.963
H 2.123 1.814 -0.227
H -1.320 -1.825 1.505
C -2.898 -1.770 -0.553
C 1.157 1.244 -2.962
H 1.213 1.828 2.437
C 1.141 2.130 -0.573
O 0.497 1.122 -3.963
H -2.000 2.165 5.432
H 2.896 1.276 -2.196
H 3.361 -2.136 -2.796
H -3.392 -1.845 0.415
H -0.037 -3.081 -1.619

Structure: CC(=O)N[C@@H]1CC[C@@H](C(=O)O)[C@]2(S(C)(=O)=O)NCN(C)C[C@H]2C1

48
C15H30N2O
C 1.274 -2.406 0.871
C -1.025 2.463 4.070
H 2.073 0.837 -1.920
H -1.203 -3.517 1.007
N -0.364 2.234 1.740
H -1.316 -0.926 2.575
C 1.436 0.632 -2.778
H -0.518 3.370 -0.533
C -0.549 -0.076 -1.242
C -0.023 2.407 -0.673
H -1.064 0.117 0.744
H -2.024 2.571 3.652
H -1.060 -2.851 -0.618
H 0.985 1.561 -3.123
H 0.802 2.581 -1.355
H -1.959 1.461 -0.736
H 0.476 -2.562 -1.989
H 1.341 -3.114 1.699
C 1.137 -1.741 -2.261
H -0.732 3.404 4.532
C 0.009 2.096 3.035
H 1.395 -2.972 -0.046
C 0.383 -0.430 -2.446
H 2.112 -1.715 0.959
H 1.624 -2.008 -3.201
C -0.075 -1.680 0.945
H -1.296 2.543 1.531
C 0.582 1.959 0.651
H 1.481 2.534 0.871
H -1.238 1.713 -2.302
H -1.452 -0.675 -1.398
C -1.189 -2.591 0.431
H 0.415 -0.811 2.906
C -0.523 -0.594 -3.673
O 1.126 1.708 3.346
H -1.121 0.297 -3.864
C -0.166 -0.290 0.247
H 0.080 -0.785 -4.562
H -0.389 -2.375 2.971
H -1.205 -1.436 -3.542
H 1.909 -1.638 -1.504
H -1.032 1.698 4.842
H 2.063 0.260 -3.590
H 1.381 0.317 1.462
C -1.013 1.402 -1.282
H -2.165 -2.113 0.544
C -0.355 -1.425 2.437
N 0.974 0.566 0.569

Structure: CC(=O)N[C@@H]1CC[C@@H](C(C)(C)C)[C@@H](C(C)(C)C)N1

48
C15H30N2O
H -0.643 1.307 -1.638
C -1.938 -2.371 -4.458
N -0.470 0.501 -1.054
H 2.713 2.966 1.340
H 1.202 2.406 -1.964
C 2.722 0.885 -0.319
C -2.348 -0.036 1.688
H 1.811 -1.419 -0.766
C 1.801 2.374 1.424
H 0.685 -2.578 -1.425
C -0.947 -0.205 2.281
H 1.953 1.644 2.219
H -3.075 0.054 2.496
H -1.430 1.001 4.002
H 2.624 0.457 -1.315
H -1.978 -3.450 -4.326
C 1.298 2.809 -0.955
H -2.862 -1.932 -4.087
H -2.638 -0.888 1.075
H -2.422 0.858 1.069
H -1.238 -2.353 2.576
C 0.753 -1.617 -0.918
C 0.155 0.903 0.207
H -1.868 -0.960 -2.300
H -0.536 1.648 0.611
H 2.927 0.081 0.388
H 0.409 3.404 -0.733
H 0.995 3.043 1.727
C 1.496 1.703 0.084
C -0.929 -1.474 3.139
H 0.416 -2.450 1.028
H 2.156 3.482 -0.954
H -1.026 -1.862 0.231
C 0.027 -1.639 0.414
C -0.675 0.974 3.215
H 0.070 -1.659 3.541
C 0.149 -0.309 1.179
H -1.840 -2.169 -5.522
H 3.596 1.540 -0.332
H -1.614 -1.362 3.980
N -0.936 -1.102 -2.647
O 0.419 -2.084 -4.159
H 0.302 0.881 3.692
H 1.108 -0.324 1.707
H -0.709 1.931 2.697
C 0.145 -0.557 -1.838
C -0.709 -1.846 -3.756
H 0.903 -0.207 -2.544

Structure: CC(=O)N[C@@H]1CC[C@H](C(C)(C)C)[C@@H](C(C)(C)C)N1

48
C15H30N2O
H -2.197 0.796 0.267
C -0.223 -0.901 -1.109
C 3.096 2.954 0.537
C -1.546 0.095 -3.040
H -3.008 1.303 -1.200
C -1.753 -1.092 2.063
H 3.952 3.851 2.264
H 1.374 -2.476 2.296
H 0.798 -0.971 3.024
H -2.469 -2.213 -2.020
C -2.711 -1.326 -1.432
H -1.225 -0.749 -3.652
C -2.048 0.977 -0.796
H -3.645 -0.914 -1.817
C 0.223 -0.925 0.389
H -1.509 -0.108 2.466
H 2.332 1.401 -1.830
N 0.548 0.417 0.897
H 2.538 0.341 0.341
C 1.424 1.066 -1.332
C 3.334 4.155 1.420
C 1.672 0.989 0.168
C -0.837 -3.149 0.938
H 2.408 4.581 1.800
H 0.062 -3.627 0.542
H -0.277 -1.947 -1.429
H -2.128 -1.699 2.889
H 1.193 -1.433 0.326
O 3.896 2.598 -0.310
H 0.846 -0.279 -2.917
H 1.838 -0.999 -1.685
C 1.003 -0.310 -1.842
H 1.457 2.458 1.635
H 0.026 -2.512 3.434
H -1.352 1.806 -0.918
H 3.879 4.902 0.853
C -0.509 -1.756 1.476
H -0.252 1.021 0.755
H -0.879 0.934 -3.233
H -1.584 -3.134 0.149
C 0.486 -1.936 2.630
H -2.563 -0.983 1.348
H 0.650 1.813 -1.522
H -1.215 -3.776 1.747
N 1.925 2.292 0.759
H -2.545 0.385 -3.370
C -1.597 -0.279 -1.552
H -2.889 -1.640 -0.409

Structure: CC(=O)N[C@@H]1CC[C@H](C(C)(C)C)[C@H](C(C)(C)C)N1

36
C10H20N2O3S
H -1.637 -0.373 1.590
H 1.112 3.998 1.279
N 1.441 -2.568 0.007
C 2.906 -4.490 0.269
H -3.211 1.802 -0.785
H -2.705 3.115 0.284
H 3.158 -4.277 -0.767
H -1.159 -2.783 1.300
H 0.739 -1.296 1.442
H 0.346 1.950 -1.641
H 1.656 -2.646 -0.970
H -3.070 1.522 0.950
C -0.516 2.453 -1.204
H -0.619 1.793 0.835
O -0.905 4.716 0.047
H 2.459 -5.480 0.332
O 1.647 -3.510 2.049
H -1.225 -2.601 -0.461
C -1.174 1.628 -0.095
H -2.821 -0.887 0.393
H -1.221 2.676 -2.007
C 1.946 -3.491 0.868
C 0.406 -0.371 -0.488
H 2.203 3.910 0.007
H 3.814 -4.497 0.868
H 1.120 0.390 -0.170
S 0.104 4.032 -0.698
C 0.458 -1.597 0.433
C -1.056 0.140 -0.433
N 1.301 3.622 0.361
O 0.721 4.630 -1.840
C -1.755 -0.783 0.582
H -1.524 -0.016 -1.411
C -0.986 -2.093 0.477
C -2.627 2.045 0.105
H 0.677 -0.660 -1.507

Structure: CC(=O)N[C@@H]1CC[C@@H]([C@H](C)CS(N)(=O)=O)C1

45
C15H22N4O4
H -0.710 -0.872 3.808
N -1.348 -0.093 3.913
N -2.624 0.541 -3.003
H 0.746 -2.502 -0.695
C -0.587 1.393 1.472
H 1.867 -1.247 -1.222
C 2.233 -2.282 2.712
H 0.875 1.159 -1.664
C 0.044 0.889 -1.000
C 0.490 1.322 0.409
H -0.824 1.760 -6.120
H 0.870 2.339 0.345
H -2.760 -0.716 2.539
H -2.010 1.506 -0.804
C -1.159 1.714 -1.459
H -1.108 -0.895 -0.617
N -2.362 0.609 -5.376
C -1.575 1.357 -2.865
H -0.827 0.731 4.174
H 3.821 -2.645 4.069
H 2.981 -4.089 3.525
H -0.048 2.518 -3.848
H -2.732 1.036 2.890
O 1.307 -1.968 3.448
H 1.843 0.662 1.968
H 0.360 -1.262 1.419
C 1.252 -1.071 0.829
C -0.199 -0.615 -1.148
C 1.610 0.409 0.933
H -3.810 -0.443 -4.365
C -2.133 0.140 2.764
C 0.972 -1.438 -0.617
H 3.094 -2.146 0.866
H 2.513 0.592 0.341
N 2.285 -1.905 1.410
C 3.379 -3.130 3.203
O -0.765 3.077 -1.379
H -0.359 -0.851 -2.201
C -2.958 0.214 -4.254
C -1.319 1.429 -5.216
H -1.550 3.626 -1.437
O -1.355 0.295 1.521
H 4.145 -3.294 2.448
O -0.682 2.305 2.257
C -0.881 1.842 -3.969

Structure: CC(=O)N[C@@H]1CC[C@@H]([C@@H](O)c2ccncn2)[C@@H](C(=O)OCN)C1